## Heats of reaction (calculated, isolated molecules, 298.15 K, from a machine-learned potential, ±0.5 kcal/mol)

reaction	type	ΔH (kcal/mol)
O=C(CF)CF + hydrogen cyanide (C#N) → N#CC(O)(CF)CF	addition of hydrogen cyanide to the carbonyl group	-13.5
O=C(CF)CF + chlorine (ClCl) → O=C(CF)C(F)Cl + hydrogen chloride (Cl)	chlorination of a saturated carbon	-27.4